## Acidities, computed (gas phase, 298.15 K, machine-learned potential, ±0.6 kcal/mol)

### CC(C)(C)CNC(=O)CCc1ccccc1

| ion formed | atom | deprotonation enthalpy (kcal/mol) |
| --- | --- | --- |
| CC(C)(C)C[N-]C(=O)CCc1ccccc1 | N | 355.1 |
| CC(C)(C)CNC(=O)[CH-]Cc1ccccc1 | C | 370.8 |

### COC(=O)c1nc2ccc(C(=O)O)cc2[nH]1

| ion formed | atom | deprotonation enthalpy (kcal/mol) |
| --- | --- | --- |
| COC(=O)c1nc2ccc(C(=O)O)cc2[n-]1 | N | 329.7 |
| COC(=O)c1nc2ccc(C(=O)[O-])cc2[nH]1 | O | 336.3 |

### N#CCC(O)(O)Oc1ccccc1

| ion formed | atom | deprotonation enthalpy (kcal/mol) |
| --- | --- | --- |
| N#CCC([O-])(O)Oc1ccccc1 | O | 334.6 |
| N#C[CH-]C(O)(O)Oc1ccccc1 | C | 356.8 |

### O=CC=CC(O)c1ccccc1

| ion formed | atom | deprotonation enthalpy (kcal/mol) |
| --- | --- | --- |
| O=CC=CC([O-])c1ccccc1 | O | 354.2 |

### CC(=O)CC#CCC1CC1

| ion formed | atom | deprotonation enthalpy (kcal/mol) |
| --- | --- | --- |
| CC(=O)[CH-]C#CCC1CC1 | C | 350.8 |
| [CH2-]C(=O)CC#CCC1CC1 | C | 362.7 |

### O=C(C=CCCl)Cc1ccccc1

| ion formed | atom | deprotonation enthalpy (kcal/mol) |
| --- | --- | --- |
| O=C(C=CCCl)[CH-]c1ccccc1 | C | 340.8 |

### Oc1cc2ccc(-c3ccccc3)cc2o1

| ion formed | atom | deprotonation enthalpy (kcal/mol) |
| --- | --- | --- |
| [O-]c1cc2ccc(-c3ccccc3)cc2o1 | O | 324.2 |

### CC(=O)NC1CN(C2CC2)CCO1

| ion formed | atom | deprotonation enthalpy (kcal/mol) |
| --- | --- | --- |
| CC(=O)[N-]C1CN(C2CC2)CCO1 | N | 355.3 |
| [CH2-]C(=O)NC1CN(C2CC2)CCO1 | C | 374.3 |

### O=CC1CCCOC1

| ion formed | atom | deprotonation enthalpy (kcal/mol) |
| --- | --- | --- |
| O=C[C-]1CCCOC1 | C | 358.9 |